# Calculated conformers (isolated molecules, atoms numbered as in the SMILES, hydrogens last, machine-learned potential, ±0.4 kJ/mol)

## CC(=O)ON1CC[C@@H](C(C)=O)C1

conformer: shape | ΔE (kJ/mol)
1: C1-C2-O4-N5 175°; C2-O4-N5-C6 -167°; C7-C8-C9-C10 -166° | 0.00
2: C1-C2-O4-N5 -177°; C2-O4-N5-C6 167°; C7-C8-C9-C10 -173° | 0.08
3: C1-C2-O4-N5 -176°; C2-O4-N5-C6 -86°; C7-C8-C9-C10 -86° | 0.13
4: C1-C2-O4-N5 -177°; C2-O4-N5-C6 167°; C7-C8-C9-C10 -83° | 1.51
5: C1-C2-O4-N5 1°; C2-O4-N5-C6 -123°; C7-C8-C9-C10 -164° | 4.62

## CC(=O)ON1CC[C@@H](C(F)(F)F)C1

1: C1-C2-O4-N5 -176°; C2-O4-N5-C6 -87°; C7-C8-C9-F10 175° | 0.00
2: C1-C2-O4-N5 -177°; C2-O4-N5-C6 166°; C7-C8-C9-F10 -65° | 1.18
3: C1-C2-O4-N5 -178°; C2-O4-N5-C6 170°; C7-C8-C9-F10 -179° | 2.02
4: C1-C2-O4-N5 0°; C2-O4-N5-C6 -126°; C7-C8-C9-F10 -66° | 4.68
5: C1-C2-O4-N5 1°; C2-O4-N5-C6 127°; C7-C8-C9-F10 175° | 10.01

## CC(=O)ON1CC[C@@H](C(N)=O)C1

1: C1-C2-O4-N5 179°; C2-O4-N5-C6 -155°; C7-C8-C9-N10 83°; C8-C9-N10-H21 -179° | 0.00
2: C1-C2-O4-N5 -173°; C2-O4-N5-C6 -88°; C7-C8-C9-N10 -123°; C8-C9-N10-H21 5° | 9.94
3: C1-C2-O4-N5 -172°; C2-O4-N5-C6 167°; C7-C8-C9-N10 -153°; C8-C9-N10-H21 6° | 11.25
4: C1-C2-O4-N5 -176°; C2-O4-N5-C6 167°; C7-C8-C9-N10 -160°; C8-C9-N10-H21 -176° | 11.44
5: C1-C2-O4-N5 0°; C2-O4-N5-C6 -127°; C7-C8-C9-N10 -116°; C8-C9-N10-H21 179° | 12.28

## CC(=O)ON1CC[C@@H](C2CC2)C1

1: C1-C2-O4-N5 -178°; C2-O4-N5-C6 -83°; C7-C8-C9-C10 -85° | 0.00
2: C1-C2-O4-N5 -175°; C2-O4-N5-C6 -87°; C7-C8-C9-C10 -159° | 0.87
3: C1-C2-O4-N5 176°; C2-O4-N5-C6 86°; C7-C8-C9-C10 -159° | 1.36
4: C1-C2-O4-N5 0°; C2-O4-N5-C6 127°; C7-C8-C9-C10 -157° | 4.41
5: C1-C2-O4-N5 0°; C2-O4-N5-C6 -125°; C7-C8-C9-C10 -159° | 4.75

## CC(=O)ON1CC[C@@H](CO)C1

1: C1-C2-O4-N5 178°; C2-O4-N5-C6 -159°; C7-C8-C9-O10 52°; C8-C9-O10-H22 41° | 0.00
2: C1-C2-O4-N5 -177°; C2-O4-N5-C6 -84°; C7-C8-C9-O10 -177°; C8-C9-O10-H22 -175° | 8.54
3: C1-C2-O4-N5 178°; C2-O4-N5-C6 -166°; C7-C8-C9-O10 -178°; C8-C9-O10-H22 -81° | 8.79
4: C1-C2-O4-N5 0°; C2-O4-N5-C6 -122°; C7-C8-C9-O10 53°; C8-C9-O10-H22 30° | 11.34
5: C1-C2-O4-N5 -1°; C2-O4-N5-C6 126°; C7-C8-C9-O10 -178°; C8-C9-O10-H22 -172° | 12.27

## CC(=O)ON1CC[C@@H](S)C1

1: C1-C2-O4-N5 -178°; C2-O4-N5-C6 -84°; C7-C8-S9-H19 61° | 0.00
2: C1-C2-O4-N5 -176°; C2-O4-N5-C6 -87°; C7-C8-S9-H19 60° | 0.11
3: C1-C2-O4-N5 0°; C2-O4-N5-C6 126°; C7-C8-S9-H19 61° | 3.69
4: C1-C2-O4-N5 180°; C2-O4-N5-C6 -128°; C7-C8-S9-H19 -180° | 4.02
5: C1-C2-O4-N5 0°; C2-O4-N5-C6 -126°; C7-C8-S9-H19 -177° | 4.14